Bond dissociation enthalpies, computed (gas phase, 298.15 K, machine-learned potential, ±0.5 kcal/mol):

CC(C)C(Nc1nc(P(C)C)ns1)c1nncn1C(=O)O:

| bond | radicals formed | bond dissociation enthalpy (kcal/mol) |
| --- | --- | --- |
| C-C | [CH3] + C[CH]C(Nc1nc(P(C)C)ns1)c1nncn1C(=O)O | 87.0 |
| C-C | C[CH]C + CP(C)c1nsc(N[CH]c2nncn2C(=O)O)n1 | 69.4 |
| C-N | CC(C)[CH]c1nncn1C(=O)O + CP(C)c1nsc([NH])n1 | 67.4 |
| C-N | CC(C)C([NH])c1nncn1C(=O)O + CP(C)c1n[c]sn1 | 106.0 |
| C-P | CC(C)C(Nc1n[c]ns1)c1nncn1C(=O)O + C[P]C | 87.4 |
| C-P | C[P]c1nsc(NC(c2nncn2C(=O)O)C(C)C)n1 + [CH3] | 68.5 |
| C-C | CC(C)[CH]Nc1nc(P(C)C)ns1 + O=C(O)n1[c]nnc1 | 105.7 |
| C-N | CC(C)C(Nc1nc(P(C)C)ns1)C1=NN=C[N]1 + O=[C]O | 90.9 |
| C-O | CC(C)C(Nc1nc(P(C)C)ns1)c1nncn1[C]=O + [OH] | 111.1 |
| C-H | [CH2]C(C)C(Nc1nc(P(C)C)ns1)c1nncn1C(=O)O + [H] | 101.5 |
| C-H | C[C](C)C(Nc1nc(P(C)C)ns1)c1nncn1C(=O)O + [H] | 94.6 |
| C-H | CC(C)[C](Nc1nc(P(C)C)ns1)c1nncn1C(=O)O + [H] | 89.9 |
| N-H | CC(C)C([N]c1nc(P(C)C)ns1)c1nncn1C(=O)O + [H] | 93.1 |
| C-H | [CH2]P(C)c1nsc(NC(c2nncn2C(=O)O)C(C)C)n1 + [H] | 98.5 |
| C-H | CC(C)C(Nc1nc(P(C)C)ns1)c1nn[c]n1C(=O)O + [H] | 119.1 |
| O-H | CC(C)C(Nc1nc(P(C)C)ns1)c1nncn1C([O])=O + [H] | 112.5 |

C#CCOP(OC)OC:

| bond | radicals formed | bond dissociation enthalpy (kcal/mol) |
| --- | --- | --- |
| C-C | [C]#C + [CH2]OP(OC)OC | 120.4 |
| C-O | C#C[CH2] + COP([O])OC | 44.6 |
| O-P | C#CC[O] + CO[P]OC | 96.1 |
| O-P | C#CCO[P]OC + C[O] | 95.2 |
| C-O | C#CCOP([O])OC + [CH3] | 58.3 |
| C-H | [C]#CCOP(OC)OC + [H] | 133.5 |
| C-H | C#C[CH]OP(OC)OC + [H] | 85.9 |
| C-H | C#CCOP(O[CH2])OC + [H] | 98.2 |

C#CCC=CCC#C:

| bond | radicals formed | bond dissociation enthalpy (kcal/mol) |
| --- | --- | --- |
| C-C | [C]#C + C#CCC=C[CH2] | 110.6 |
| C-C | C#C[CH2] + [CH]=CCC#C | 90.8 |
| C-H | [C]#CCC=CCC#C + [H] | 133.3 |
| C-H | C#C[CH]C=CCC#C + [H] | 78.9 |
| C-H | C#CC[C]=CCC#C + [H] | 110.8 |